Calculated positions (bohr), a molecule relaxed and distorted. Atoms in the order of the SMILES, hydrogens last

C/C=C/Br

0.0548 hartree higher:
atom x y z
C1 2.005 0.977 0.564
C2 -0.219 0.061 -0.890
C3 -2.047 -0.910 0.392
Br4 -5.324 -1.770 -1.627
H5 1.746 0.346 2.553
H6 3.971 0.453 -0.408
H7 2.417 2.687 0.372
H8 -0.468 0.272 -2.880
H9 -2.152 -1.320 2.233

Relaxed:
atom x y z
C1 2.101 0.804 0.490
C2 -0.260 0.121 -0.907
C3 -2.202 -1.023 0.194
Br4 -5.175 -1.894 -1.563
H5 1.980 0.260 2.469
H6 3.734 -0.132 -0.342
H7 2.443 2.832 0.393
H8 -0.368 0.586 -2.896
H9 -2.249 -1.551 2.163